**Conformers (calculated, gas phase, atoms numbered as in the SMILES, hydrogens last, from a machine-learned potential, ±0.1 kcal/mol)**

**CS[C@H]1CCC[C@H]([N+](=O)[O-])[C@@H]1[C@@H](O)n1cncn1**

{"conformer": "1", "shape": "C1-S2-C3-C4 164°; C6-C7-N8-O9 -175°; C7-C11-C12-O13 55°; C11-C12-O13-H32 49°; C11-C12-N14-C15 132°; S2 on C3 axial; N8 on C7 equatorial; C12 on C11 axial", "delta_e_kcal_per_mol": 0.00}
{"conformer": "2", "shape": "C1-S2-C3-C4 95°; C6-C7-N8-O9 -66°; C7-C11-C12-O13 154°; C11-C12-O13-H32 55°; C11-C12-N14-C15 123°; S2 on C3 equatorial; N8 on C7 axial; C12 on C11 equatorial", "delta_e_kcal_per_mol": 1.20}
{"conformer": "3", "shape": "C1-S2-C3-C4 78°; C6-C7-N8-O9 7°; C7-C11-C12-O13 56°; C11-C12-O13-H32 50°; C11-C12-N14-C15 131°; S2 on C3 axial; N8 on C7 equatorial; C12 on C11 axial", "delta_e_kcal_per_mol": 1.58}
{"conformer": "4", "shape": "C1-S2-C3-C4 69°; C6-C7-N8-O9 65°; C7-C11-C12-O13 24°; C11-C12-O13-H32 -179°; C11-C12-N14-C15 136°; S2 on C3 equatorial; N8 on C7 axial; C12 on C11 equatorial", "delta_e_kcal_per_mol": 1.88}
{"conformer": "5", "shape": "C1-S2-C3-C4 160°; C6-C7-N8-O9 -28°; C7-C11-C12-O13 163°; C11-C12-O13-H32 96°; C11-C12-N14-C15 96°; S2 on C3 axial; N8 on C7 equatorial; C12 on C11 axial; hydrogen bond O13-H···N18 2.11 Å", "delta_e_kcal_per_mol": 2.38}

**CS[C@H]1CCC[C@@H]([N+](=O)[O-])[C@@H]1[C@H](O)n1cncn1**

{"conformer": "1", "shape": "C1-S2-C3-C4 82°; C6-C7-N8-O9 -115°; C7-C11-C12-O13 47°; C11-C12-O13-H32 -75°; C11-C12-N14-C15 -113°; S2 on C3 equatorial; N8 on C7 equatorial; C12 on C11 equatorial; hydrogen bond O13-H···O9 2.29 Å", "delta_e_kcal_per_mol": 0.00}
{"conformer": "2", "shape": "C1-S2-C3-C4 -66°; C6-C7-N8-O9 -128°; C7-C11-C12-O13 -130°; C11-C12-O13-H32 -50°; C11-C12-N14-C15 -130°; S2 on C3 equatorial; N8 on C7 equatorial; C12 on C11 equatorial", "delta_e_kcal_per_mol": 0.96}
{"conformer": "3", "shape": "C1-S2-C3-C4 83°; C6-C7-N8-O9 93°; C7-C11-C12-O13 42°; C11-C12-O13-H32 52°; C11-C12-N14-C15 -123°; S2 on C3 equatorial; N8 on C7 equatorial; C12 on C11 equatorial; hydrogen bond O13-H···O9 2.11 Å", "delta_e_kcal_per_mol": 1.07}
{"conformer": "4", "shape": "C1-S2-C3-C4 -59°; C6-C7-N8-O9 65°; C7-C11-C12-O13 66°; C11-C12-O13-H32 169°; C11-C12-N14-C15 91°; S2 on C3 equatorial; N8 on C7 equatorial; C12 on C11 equatorial", "delta_e_kcal_per_mol": 1.56}
{"conformer": "5", "shape": "C1-S2-C3-C4 -67°; C6-C7-N8-O9 -117°; C7-C11-C12-O13 -93°; C11-C12-O13-H32 -61°; C11-C12-N14-C15 143°; S2 on C3 equatorial; N8 on C7 equatorial; C12 on C11 equatorial", "delta_e_kcal_per_mol": 1.60}

**CS[C@H]1CCC[C@H]([N+](=O)[O-])[C@@H]1OC(=O)n1cnc(C#N)n1**

{"conformer": "1", "shape": "C1-S2-C3-C4 166°; C6-C7-N8-O9 -37°; C7-C11-O12-C13 98°; C11-O12-C13-O14 8°; O12-C13-N15-C16 179°; S2 on C3 axial; N8 on C7 equatorial; O12 on C11 axial", "delta_e_kcal_per_mol": 0.00}
{"conformer": "2", "shape": "C1-S2-C3-C4 148°; C6-C7-N8-O9 -43°; C7-C11-O12-C13 76°; C11-O12-C13-O14 0°; O12-C13-N15-C16 175°; S2 on C3 equatorial; N8 on C7 axial; O12 on C11 equatorial", "delta_e_kcal_per_mol": 0.05}
{"conformer": "3", "shape": "C1-S2-C3-C4 77°; C6-C7-N8-O9 -39°; C7-C11-O12-C13 97°; C11-O12-C13-O14 7°; O12-C13-N15-C16 178°; S2 on C3 axial; N8 on C7 equatorial; O12 on C11 axial", "delta_e_kcal_per_mol": 1.05}
{"conformer": "4", "shape": "C1-S2-C3-C4 -58°; C6-C7-N8-O9 -85°; C7-C11-O12-C13 130°; C11-O12-C13-O14 -13°; O12-C13-N15-C16 -8°; S2 on C3 equatorial; N8 on C7 axial; O12 on C11 equatorial", "delta_e_kcal_per_mol": 1.40}
{"conformer": "5", "shape": "C1-S2-C3-C4 -56°; C6-C7-N8-O9 -77°; C7-C11-O12-C13 130°; C11-O12-C13-O14 -10°; O12-C13-N15-C16 -180°; S2 on C3 equatorial; N8 on C7 axial; O12 on C11 equatorial", "delta_e_kcal_per_mol": 1.50}